Computed heats of reaction (gas phase, 298.15 K, machine-learned potential, ±3 kJ/mol)

reaction	type	heat of reaction (kJ/mol)	Gibbs energy of reaction (kJ/mol)
O=CC1C=CC(Cl)C=C1 + [H][H] (hydrogen) ⇌ O=CC1C=CC(Cl)CC1	hydrogenation of the C=C bond	-120	-81
O=CC1C=CC(Cl)C=C1 + O (water) ⇌ O=CC1C=CC(Cl)CC1O	addition of water to the C=C bond	-46	4
O=CC1C=CC(Cl)C=C1 + C (methane) ⇌ C=O (formaldehyde) + CC1C=CC(Cl)C=C1	exchange of groups with methane	38	34
O=CC1C=CC(Cl)C=C1 + Cl (hydrogen chloride) ⇌ O=CC1C=CC(Cl)C(Cl)C1	addition of hydrogen chloride to the C=C bond	-56	-9
O=CC1C=CC([N+](=O)[O-])C=C1 + CO (methanol) ⇌ COC(O)C1C=CC([N+](=O)[O-])C=C1	addition of methanol to the carbonyl group	-64	-7
O=CC1C=CC([N+](=O)[O-])C=C1 + [H][H] (hydrogen) ⇌ O=[N+]([O-])C1C=CC(CO)C=C1	hydrogenation of the C=O bond	-83	-43
O=CC1C=CC([N+](=O)[O-])C=C1 + O (water) ⇌ O=CC1C=CC([N+](=O)[O-])CC1O	addition of water to the C=C bond	-48	3
O=CC1C=CC([N+](=O)[O-])C=C1 + O (water) ⇌ O=[N+]([O-])C1C=CC(C(O)O)C=C1	hydration of the carbonyl group	-44	8
O=[N+]([O-])C1C=CC(c2ccc(F)cc2)C=C1 + O (water) ⇌ O=[N+]([O-])C1C=CC(c2ccc(F)cc2)CC1O	addition of water to the C=C bond	-40	10
O=[N+]([O-])C1C=CC(c2ccc(F)cc2)C=C1 + BrBr (bromine) ⇌ O=[N+]([O-])C1C=CC(c2ccc(F)cc2)C(Br)C1Br	addition of bromine to the C=C bond	-104	-53
O=[N+]([O-])C1C=CC(c2ccc(F)cc2)C=C1 + Cl (hydrogen chloride) ⇌ O=[N+]([O-])C1C=CC(c2ccc(F)cc2)C(Cl)C1	addition of hydrogen chloride to the C=C bond	-59	-12
O=[N+]([O-])C1C=CC(c2ccc(F)cc2)C=C1 + 3 [H][H] (hydrogen) ⇌ NC1C=CC(c2ccc(F)cc2)C=C1 + 2 O (water)	reduction of the nitro group with hydrogen	-433	-420
O=[N+]([O-])c1ccc(C2C=CC(F)C=C2)cc1 + BrBr (bromine) ⇌ O=[N+]([O-])c1ccc(C2C=CC(F)C(Br)C2Br)cc1	addition of bromine to the C=C bond	-112	-61
O=[N+]([O-])c1ccc(C2C=CC(F)C=C2)cc1 + ClCl (chlorine) ⇌ O=[N+]([O-])c1ccc(C2(Cl)C=CC(F)C=C2)cc1 + Cl (hydrogen chloride)	chlorination of a saturated carbon	-117	-114
O=[N+]([O-])c1ccc(C2C=CC(F)C=C2)cc1 + O[N+](=O)[O-] (nitric acid) ⇌ O=[N+]([O-])c1ccc(C2C=CC(F)C=C2)c([N+](=O)[O-])c1 + O (water)	nitration of the aromatic ring with nitric acid	-104	-97
O=[N+]([O-])c1ccc(C2C=CC(F)C=C2)cc1 + O (water) ⇌ O=[N+]([O-])c1ccc(C2C=CC(F)C(O)C2)cc1	addition of water to the C=C bond	-44	5
OC1C=CC(CF)C=C1 + ClCl (chlorine) ⇌ OC1C=CC(C(F)Cl)C=C1 + Cl (hydrogen chloride)	chlorination of a saturated carbon	-130	-127
OC1C=CC(CF)C=C1 + C (methane) ⇌ CC1C=CC(O)C=C1 + CF (fluoromethane)	exchange of groups with methane	23	18
OC1C=CC(CF)C=C1 + BrBr (bromine) ⇌ OC1C=CC(CF)C(Br)C1Br	addition of bromine to the C=C bond	-116	-65
OC1C=CC(CF)C=C1 + [H][H] (hydrogen) ⇌ OC1C=CC(CF)CC1	hydrogenation of the C=C bond	-114	-77
OC1C=CC(c2ccccc2)C=C1 + O[N+](=O)[O-] (nitric acid) ⇌ O=[N+]([O-])c1cccc(C2C=CC(O)C=C2)c1 + O (water)	nitration of the aromatic ring with nitric acid	-128	-121
OC1C=CC(c2ccccc2)C=C1 ⇌ O=C1C=CC(c2ccccc2)C=C1 + [H][H] (hydrogen)	loss of hydrogen from the alcohol	35	-1
OC1C=CC(c2ccccc2)C=C1 + ClCl (chlorine) ⇌ OC1(Cl)C=CC(c2ccccc2)C=C1 + Cl (hydrogen chloride)	chlorination of a saturated carbon	-143	-139
OC1C=CC(c2ccccc2)C=C1 + Br (hydrogen bromide) ⇌ OC1C=CC(c2ccccc2)C(Br)C1	addition of hydrogen bromide to the C=C bond	-68	-20